Calculated geometry (isolated molecules, Å, at the energy minimum)

20
C6H11NOS
H -3.0758 -0.2820 -0.6936
H -3.9729 -0.4431 0.8557
H -0.1107 1.8113 1.5825
H -2.0399 0.5388 2.3251
C 0.6451 0.4059 0.1217
S -1.8186 -1.4502 0.9674
C 1.6737 1.1740 -0.2601
H 3.1804 -0.7743 -2.4911
O -2.2429 -2.2213 2.1602
H 0.5062 -0.5641 -0.3367
H 2.5991 1.4536 -2.1395
H -3.8050 -1.8483 -0.2322
C -0.3025 0.8434 1.1306
H 2.7521 -1.2285 -0.9925
H 3.6912 0.9962 -0.8520
C -3.3285 -0.9420 0.1342
N 2.5344 -0.5807 -1.7392
H 1.7985 2.1533 0.1912
C 2.7005 0.7901 -1.2771
C -1.3843 0.1678 1.5454
SMILES: C[S@](=O)/C=C\C=C\CN

21
C6H10O4S
H 2.8002 1.1675 0.4504
S 1.0949 1.0046 -1.1847
H -0.7962 -0.9652 -1.6637
C 2.7257 1.4351 -0.5993
C -0.9867 -0.7637 0.4821
H -1.9982 1.3227 1.9701
O 0.1091 1.5665 -0.2137
O -0.5037 -0.9505 1.5841
C -2.7415 0.6108 1.5814
C 1.1839 -0.8080 -0.8045
H -0.2774 -2.3623 -0.7093
O -3.8078 0.4511 2.1213
H -3.0792 -0.8749 0.0780
H 3.4650 0.8935 -1.1875
H -2.2798 0.6017 -0.4972
H 2.8363 2.5059 -0.7456
C -2.3348 -0.1150 0.3237
H 1.2666 -1.0878 1.0881
C -0.2727 -1.2721 -0.7589
O 1.8939 -1.1148 0.3457
H 1.7025 -1.2449 -1.6604
SMILES: C[S@](=O)[C@@H](O)CC(=O)CC=O

17
C4H10N2S
S -0.9516 -0.4963 -1.8693
C -0.3933 0.9349 0.4287
H 1.8799 -0.1495 -1.7050
H -1.4435 1.1941 0.4278
H 0.1311 1.5312 -1.5438
H 1.6026 -0.5467 -0.1305
H -1.5147 -1.7542 0.1237
N 1.5371 0.1927 -0.8192
C -0.9616 -1.9410 -0.7926
H -0.6541 -0.0755 2.1922
H 1.4886 1.7052 1.2921
C 0.4466 1.5146 1.4968
N 0.0909 0.0837 1.5255
H -0.0324 2.1704 2.2103
C 0.1691 0.6245 -0.9371
H -1.4474 -2.7383 -1.3498
H 0.0525 -2.2497 -0.5498
SMILES: CS[C@H](N)[C@@H]1CN1

14
C3H5ClN4S
H -1.7415 -0.7209 -1.5199
H -0.5156 -0.8480 -2.8039
S 1.2418 1.9084 0.3794
C 0.2204 0.5623 0.2163
C 0.1261 0.2628 -1.1268
H -0.5602 -1.0603 1.0837
H -0.6719 0.2613 3.1879
H 0.7861 -0.4122 2.8304
N 0.8509 1.0966 -1.9225
Cl -0.2192 -2.4421 -1.0829
C -0.6808 -0.8209 -1.7330
N 1.4841 2.0211 -1.2946
N 0.0942 0.2650 2.5306
N -0.4144 -0.0732 1.2554
SMILES: NNc1snnc1CCl

9
C3H4FN
C -0.8272 0.2671 0.9826
F 1.1422 1.8064 1.0445
N 0.3346 -1.1313 -0.8265
C 0.2061 0.9666 0.6471
H -1.5598 -0.0864 1.6824
C -0.2798 0.1142 -0.4427
H 0.9895 -1.4419 -0.1212
H 0.8368 -1.0352 -1.6983
H -0.8424 0.5403 -1.2680
SMILES: N[C@H]1C=C1F

13
C3H5ClN2OS
C 0.7119 -0.6102 0.7540
N -0.2129 0.3109 0.1770
C -1.1531 -0.0665 -0.6937
H 2.7746 -1.3671 0.5824
N -1.9627 0.9397 -1.1955
H -2.8349 0.5759 -1.5534
H 2.4690 0.2684 -0.2161
H 0.2651 -1.5592 1.0173
Cl -2.2375 2.3484 -0.2434
O 1.5603 -0.0066 1.6960
C 2.1370 -0.5020 0.4663
S -1.3570 -1.5998 -1.2813
H -0.1599 1.2682 0.4904
SMILES: S=C(NCl)N[C@H]1CO1